Electron affinities of radicals, computed (gas phase, 298.15 K, from a machine-learned potential, ±1.8 kJ/mol):

radical               anion                  electron affinity (kJ/mol)
CCC1=N[N]N=N1         CCc1nn[n-]n1           374.7
[CH2]C(=O)NCNCC(=O)O  [CH2-]C(=O)NCNCC(=O)O  195.1
CC(=O)[N]CNCC(=O)O    CC(=O)[N-]CNCC(=O)O    329.3
CC(=O)NCN[CH]C(=O)O   CC(=O)NCN[CH-]C(=O)O   169.5
N#C[CH]C(=O)CN        N#C[CH-]C(=O)CN        290.6
N#CCC(=O)[CH]N        N#CCC(=O)[CH-]N        156.2
N#CCC(=O)C[NH]        N#CCC(=O)C[NH-]        178.5